# Computed conformers of CN[C@H]1CN[C@H](Oc2noc(S(N)(=O)=O)n2)[C@@H]2CCN[C@@H]21 (isolated molecules, atoms numbered as in the SMILES, hydrogens last, machine-learned potential, ±0.4 kJ/mol)

conformer: shape | ΔE (kJ/mol)
1: C1-N2-C3-C4 75°; N5-C6-O7-C8 159°; C6-O7-C8-N9 0°; O10-C11-S12-N13 -175°; C11-S12-N13-H31 68°; N2 on C3 equatorial; O7 on C6 equatorial; C18 on C17 axial; N20 on C21 equatorial | 0.00
2: C1-N2-C3-C4 75°; N5-C6-O7-C8 75°; C6-O7-C8-N9 13°; O10-C11-S12-N13 178°; C11-S12-N13-H31 -67°; N2 on C3 axial; O7 on C6 axial; C18 on C17 equatorial; N20 on C21 axial | 2.48
3: C1-N2-C3-C4 75°; N5-C6-O7-C8 69°; C6-O7-C8-N9 -152°; O10-C11-S12-N13 24°; C11-S12-N13-H31 70°; N2 on C3 equatorial; O7 on C6 equatorial; C18 on C17 axial; N20 on C21 equatorial | 4.70
4: C1-N2-C3-C4 67°; N5-C6-O7-C8 146°; C6-O7-C8-N9 -176°; O10-C11-S12-N13 -160°; C11-S12-N13-H31 -65° | 5.93
5: C1-N2-C3-C4 -78°; N5-C6-O7-C8 70°; C6-O7-C8-N9 179°; O10-C11-S12-N13 159°; C11-S12-N13-H31 -71° | 8.89